## Calculated deprotonation enthalpies (isolated molecules, 298.15 K, from a machine-learned potential, ±2 kJ/mol)

### NC(C(=O)O)C(=O)NCC(F)(F)F

{"ion_formed": "NC(C(=O)[O-])C(=O)NCC(F)(F)F", "atom": "O", "deprotonation_enthalpy_kj_per_mol": 1361}
{"ion_formed": "NC(C(=O)O)C(=O)[N-]CC(F)(F)F", "atom": "N", "deprotonation_enthalpy_kj_per_mol": 1388}
{"ion_formed": "N[C-](C(=O)O)C(=O)NCC(F)(F)F", "atom": "C", "deprotonation_enthalpy_kj_per_mol": 1399}

### NC(C(=O)O)C(=O)NCCc1ccccc1

{"ion_formed": "NC(C(=O)[O-])C(=O)NCCc1ccccc1", "atom": "O", "deprotonation_enthalpy_kj_per_mol": 1381}
{"ion_formed": "NC(C(=O)O)C(=O)[N-]CCc1ccccc1", "atom": "N", "deprotonation_enthalpy_kj_per_mol": 1412}
{"ion_formed": "N[C-](C(=O)O)C(=O)NCCc1ccccc1", "atom": "C", "deprotonation_enthalpy_kj_per_mol": 1425}

### NC(C(=O)O)C(=O)NCF

{"ion_formed": "NC(C(=O)[O-])C(=O)NCF", "atom": "O", "deprotonation_enthalpy_kj_per_mol": 1364}
{"ion_formed": "NC(C(=O)O)C(=O)[N-]CF", "atom": "N", "deprotonation_enthalpy_kj_per_mol": 1398}
{"ion_formed": "N[C-](C(=O)O)C(=O)NCF", "atom": "C", "deprotonation_enthalpy_kj_per_mol": 1406}

### NC(C(=O)O)C(=O)NCO

{"ion_formed": "NC(C(=O)[O-])C(=O)NCO", "atom": "O", "deprotonation_enthalpy_kj_per_mol": 1370}
{"ion_formed": "N[C-](C(=O)O)C(=O)NCO", "atom": "C", "deprotonation_enthalpy_kj_per_mol": 1402}
{"ion_formed": "NC(C(=O)O)C(=O)[N-]CO", "atom": "N", "deprotonation_enthalpy_kj_per_mol": 1409}
{"ion_formed": "NC(C(=O)O)C(=O)NC[O-]", "atom": "O", "deprotonation_enthalpy_kj_per_mol": 1475}